A relaxed molecule: computed positions (Å); atoms in no particular order

| atom | x (Å) | y (Å) | z (Å) |
| --- | --- | --- | --- |
| H1 | -3.471 | -0.433 | -0.288 |
| H2 | -3.590 | 2.691 | -0.126 |
| O3 | -0.750 | 2.435 | -1.830 |
| H4 | -0.757 | 1.151 | 2.680 |
| H5 | -3.220 | 2.719 | 1.601 |
| C6 | 2.715 | -1.689 | 0.275 |
| H7 | 3.770 | 0.145 | -0.097 |
| H8 | 1.983 | 1.125 | -1.473 |
| C9 | 2.863 | -0.416 | -0.282 |
| H10 | 3.708 | -3.223 | 1.158 |
| C11 | -2.723 | -0.388 | 0.504 |
| H12 | -3.249 | -0.436 | 1.459 |
| H13 | -0.371 | -2.401 | -0.935 |
| H14 | 0.289 | 0.267 | 1.558 |
| C15 | 0.533 | -1.833 | -0.752 |
| C16 | -0.339 | 1.152 | 1.670 |
| H17 | -2.093 | -1.275 | 0.430 |
| H18 | -0.095 | 0.400 | -3.090 |
| C19 | -0.917 | 1.322 | -1.352 |
| C20 | -0.434 | 0.088 | -2.101 |
| H21 | -2.192 | 3.589 | 0.453 |
| C22 | 1.854 | 0.134 | -1.058 |
| C23 | 0.671 | -0.564 | -1.308 |
| H24 | 4.624 | -1.854 | 0.943 |
| C25 | 1.536 | -2.392 | 0.030 |
| C26 | -2.780 | 2.684 | 0.603 |
| Si27 | -1.708 | 1.178 | 0.403 |
| H28 | -1.264 | -0.611 | -2.214 |
| N29 | 3.701 | -2.218 | 1.111 |
| H30 | 1.405 | -3.380 | 0.453 |
| H31 | 0.297 | 2.033 | 1.571 |

Bonds of each atom but hydrogen, with their lengths:
O3: C19 1.223
C6: C9 1.397, C25 1.394, N29 1.397
C9: C6 1.397, H7 1.082, C22 1.387
C11: H1 1.090, H12 1.091, H17 1.090, Si27 1.869
C15: H13 1.083, C23 1.392, C25 1.389
C16: H4 1.093, H14 1.091, Si27 1.866, H31 1.091
C19: O3 1.223, C20 1.522, Si27 1.930
C20: H18 1.091, C19 1.522, C23 1.508, H28 1.091
C22: H8 1.082, C9 1.387, C23 1.396
C23: C15 1.392, C20 1.508, C22 1.396
C25: C6 1.394, C15 1.389, H30 1.083
C26: H2 1.090, H5 1.091, H21 1.090, Si27 1.859
Si27: C11 1.869, C16 1.866, C19 1.930, C26 1.859
N29: C6 1.397, H10 1.006, H24 1.006

Double bond: O3=C19
Aromatic bonds: C6:C9, C6:C25, C9:C22, C15:C23, C15:C25, C22:C23

SMILES: C[Si](C)(C)C(=O)Cc1ccc(N)cc1

Atoms in the order of the SMILES: C11, Si27, C26, C16, C19, O3, C20, C23, C22, C9, C6, N29, C25, C15